Dissociation curves, computed (isolated molecules, molecules kept rigid in the shapes that they have in contact, zero with the same shapes far apart, ±0.004 eV)

**[SiH3][C@@H]1CS1 and CC(C)=O (acetone), S···H**

{"distance_angstrom": 2.62, "interaction_energy_ev": -0.091}
{"distance_angstrom": 2.82, "interaction_energy_ev": -0.172}
{"distance_angstrom": 3.02, "interaction_energy_ev": -0.191}
{"distance_angstrom": 3.22, "interaction_energy_ev": -0.180}
{"distance_angstrom": 3.42, "interaction_energy_ev": -0.159}
{"distance_angstrom": 3.72, "interaction_energy_ev": -0.124}
{"distance_angstrom": 4.02, "interaction_energy_ev": -0.094}
{"distance_angstrom": 4.52, "interaction_energy_ev": -0.059}
{"distance_angstrom": 5.02, "interaction_energy_ev": -0.038}
{"distance_angstrom": 6.02, "interaction_energy_ev": -0.017}
{"distance_angstrom": 7.02, "interaction_energy_ev": -0.009}
{"distance_angstrom": 9.02, "interaction_energy_ev": -0.003}

**NCCC1CC1 and FC(F)F (fluoroform), N···H**

{"distance_angstrom": 1.88, "interaction_energy_ev": -0.111}
{"distance_angstrom": 2.08, "interaction_energy_ev": -0.195}
{"distance_angstrom": 2.28, "interaction_energy_ev": -0.214}
{"distance_angstrom": 2.48, "interaction_energy_ev": -0.203}
{"distance_angstrom": 2.68, "interaction_energy_ev": -0.181}
{"distance_angstrom": 2.98, "interaction_energy_ev": -0.144}
{"distance_angstrom": 3.28, "interaction_energy_ev": -0.112}
{"distance_angstrom": 3.78, "interaction_energy_ev": -0.073}
{"distance_angstrom": 4.28, "interaction_energy_ev": -0.049}
{"distance_angstrom": 5.28, "interaction_energy_ev": -0.024}
{"distance_angstrom": 6.28, "interaction_energy_ev": -0.014}
{"distance_angstrom": 8.28, "interaction_energy_ev": -0.006}